Enthalpies of isomers of C8H15Cl (calculated, isolated molecules, 298.15 K, from a machine-learned potential, ±1.7 kJ/mol)

isomer                  ΔH relative to the lowest isomer listed (kJ/mol)
C=C(C)[C@@H](Cl)CCCC    0
C=C[C@@H](Cl)CC(C)(C)C  8